## Conformers (calculated, gas phase, atoms numbered as in the SMILES, hydrogens last, ±0.1 kcal/mol)

### CN(C)[C@@H]1COCN[C@H]1[N+](=O)[O-]

conformer,shape,energy above the lowest (kcal/mol)
1,C1-N2-C4-C5 -151°; N8-C9-N10-O11 -131°; N2 on C4 equatorial; N10 on C9 equatorial,0.00
2,C1-N2-C4-C5 51°; N8-C9-N10-O11 -128°; N2 on C4 equatorial; N10 on C9 equatorial,0.37
3,C1-N2-C4-C5 -79°; N8-C9-N10-O11 166°; N2 on C4 axial; N10 on C9 axial,1.09
4,C1-N2-C4-C5 -163°; N8-C9-N10-O11 27°,1.88
5,C1-N2-C4-C5 -70°; N8-C9-N10-O11 70°; N2 on C4 equatorial; N10 on C9 equatorial,2.41

### CN(C)[C@@H]1CS[C@@H](C(=O)O)C[C@@H]1CN

conformer,shape,energy above the lowest (kcal/mol)
1,C1-N2-C4-C5 -51°; S6-C7-C8-O9 12°; C7-C8-O10-H25 -179°; C11-C12-C13-N14 157°; C12-C13-N14-H31 68°; N2 on C4 equatorial; C8 on C7 equatorial; C13 on C12 axial; hydrogen bond N14-H···N2 2.28 Å,0.00
2,C1-N2-C4-C5 176°; S6-C7-C8-O9 -114°; C7-C8-O10-H25 -180°; C11-C12-C13-N14 63°; C12-C13-N14-H31 -173°; N2 on C4 equatorial; C8 on C7 equatorial; C13 on C12 axial,0.89
3,C1-N2-C4-C5 -169°; S6-C7-C8-O9 12°; C7-C8-O10-H25 -179°; C11-C12-C13-N14 -79°; C12-C13-N14-H31 -80°; N2 on C4 equatorial; C8 on C7 equatorial; C13 on C12 axial,1.42
4,C1-N2-C4-C5 39°; S6-C7-C8-O9 160°; C7-C8-O10-H25 6°; C11-C12-C13-N14 172°; C12-C13-N14-H31 168°; N2 on C4 axial; C8 on C7 axial; C13 on C12 equatorial,1.44
5,C1-N2-C4-C5 59°; S6-C7-C8-O9 37°; C7-C8-O10-H25 -177°; C11-C12-C13-N14 178°; C12-C13-N14-H31 -54°; N2 on C4 axial; C8 on C7 axial; C13 on C12 equatorial,1.47

### CN(C)[C@@H]1CS[C@@H](C(=O)O)C[C@H]1CN

conformer,shape,energy above the lowest (kcal/mol)
1,C1-N2-C4-C5 54°; S6-C7-C8-O9 111°; C7-C8-O10-H25 179°; C11-C12-C13-N14 -158°; C12-C13-N14-H31 169°; N2 on C4 equatorial; C8 on C7 equatorial; C13 on C12 equatorial; hydrogen bond N14-H···N2 2.27 Å,0.00
2,C1-N2-C4-C5 52°; S6-C7-C8-O9 112°; C7-C8-O10-H25 179°; C11-C12-C13-N14 -159°; C12-C13-N14-H31 -55°; N2 on C4 equatorial; C8 on C7 equatorial; C13 on C12 equatorial; hydrogen bond N14-H···N2 2.27 Å,1.07
3,C1-N2-C4-C5 51°; S6-C7-C8-O9 14°; C7-C8-O10-H25 -179°; C11-C12-C13-N14 -159°; C12-C13-N14-H31 -55°; N2 on C4 equatorial; C8 on C7 equatorial; C13 on C12 equatorial; hydrogen bond N14-H···N2 2.26 Å,1.22
4,C1-N2-C4-C5 52°; S6-C7-C8-O9 -137°; C7-C8-O10-H25 178°; C11-C12-C13-N14 -159°; C12-C13-N14-H31 63°; N2 on C4 equatorial; C8 on C7 equatorial; C13 on C12 equatorial; hydrogen bond N14-H···N2 2.27 Å,1.54
5,C1-N2-C4-C5 59°; S6-C7-C8-O9 14°; C7-C8-O10-H25 -179°; C11-C12-C13-N14 -62°; C12-C13-N14-H31 -59°; N2 on C4 equatorial; C8 on C7 equatorial; C13 on C12 equatorial,1.78

### CN(C)[C@@H]1CS[C@H](C(=O)O)C[C@@H]1CN

conformer,shape,energy above the lowest (kcal/mol)
1,C1-N2-C4-C5 63°; S6-C7-C8-O9 -102°; C7-C8-O10-H25 -178°; C11-C12-C13-N14 178°; C12-C13-N14-H31 64°; N2 on C4 axial; C8 on C7 equatorial; C13 on C12 equatorial,0.00
2,C1-N2-C4-C5 -70°; S6-C7-C8-O9 106°; C7-C8-O10-H25 177°; C11-C12-C13-N14 176°; C12-C13-N14-H31 77°,0.04
3,C1-N2-C4-C5 54°; S6-C7-C8-O9 -16°; C7-C8-O10-H25 178°; C11-C12-C13-N14 -55°; C12-C13-N14-H31 -73°; N2 on C4 axial; C8 on C7 equatorial; C13 on C12 equatorial; hydrogen bond N14-H···N2 2.28 Å,0.19
4,C1-N2-C4-C5 -69°; S6-C7-C8-O9 105°; C7-C8-O10-H25 177°; C11-C12-C13-N14 176°; C12-C13-N14-H31 62°,0.39
5,C1-N2-C4-C5 -86°; S6-C7-C8-O9 122°; C7-C8-O10-H25 -179°; C11-C12-C13-N14 171°; C12-C13-N14-H31 -77°; N2 on C4 axial; C8 on C7 equatorial; C13 on C12 equatorial,1.29

### CN(C)[C@@H]1CS[C@@]1(Br)[N+](=O)[O-]

conformer,shape,energy above the lowest (kcal/mol)
1,C1-N2-C4-C5 -179°; S6-C7-N9-O10 -47°,0.00
2,C1-N2-C4-C5 53°; S6-C7-N9-O10 137°,1.52
3,C1-N2-C4-C5 -111°; S6-C7-N9-O10 128°,2.06

### CN(C)[C@@H]1CS[C@]1(Br)[N+](=O)[O-]

conformer,shape,energy above the lowest (kcal/mol)
1,C1-N2-C4-C5 -176°; S6-C7-N9-O10 159°,0.00
2,C1-N2-C4-C5 53°; S6-C7-N9-O10 165°,0.85
3,C1-N2-C4-C5 61°; S6-C7-N9-O10 20°,1.95
4,C1-N2-C4-C5 -85°; S6-C7-N9-O10 12°,3.76
5,C1-N2-C4-C5 -144°; S6-C7-N9-O10 15°,4.05